Computed reaction enthalpies from bond strengths (isolated molecules, 298.15 K, bond dissociation enthalpies in kcal/mol, machine-learned potential, ±0.5 kcal/mol)

COc1ccc(CN)[nH]1 + Br -> COc1ccc(Br)[nH]1 + CN
Broken: C-C in COc1ccc(CN)[nH]1 104.9, Br-H in Br 87.2
Formed: C-Br in COc1ccc(Br)[nH]1 87.2, C-H in CN 92.7
ΔH = 192.1 - 179.9 = 12.2 kcal/mol